# Calculated reaction energies (isolated molecules, 298.15 K, ±0.8 kcal/mol)

reaction: type | heat of reaction (kcal/mol) | Gibbs energy of reaction (kcal/mol)
CC(=O)Nc1ccc2nc[nH]c2c1 + water, O → acetic acid, CC(=O)O + Nc1ccc2nc[nH]c2c1: hydrolysis of the C(=O)-N bond | 3.0 | 1.6
CC(=O)Nc1ccc2nc[nH]c2c1 + nitric acid, O[N+](=O)[O-] → CC(=O)Nc1ccc2nc[nH]c2c1[N+](=O)[O-] + water, O: nitration of the aromatic ring with nitric acid | -32.3 | -30.1